Computed reaction enthalpies from bond strengths (gas phase, 298.15 K, bond dissociation enthalpies in kcal/mol, ±0.6 kcal/mol)

N#CCC(N)(C#N)c1ccc(F)cc1 + hydrogen sulfide (S) → N#CCC(N)(S)C#N + fluorobenzene (Fc1ccccc1); broken C-C in N#CCC(N)(C#N)c1ccc(F)cc1 86.8, S-H in hydrogen sulfide (S) 90.9; formed C-S in N#CCC(N)(S)C#N 55.6, C-H in fluorobenzene (Fc1ccccc1) 113.7; ΔH 177.7 - 169.3 = 8.4 kcal/mol

N#Cc1ccc(C(N)(C#N)CB(O)O)cc1 + hydrogen bromide (Br) → N#Cc1ccc(Br)cc1 + N#CC(N)CB(O)O; broken C-C in N#Cc1ccc(C(N)(C#N)CB(O)O)cc1 84.8, Br-H in hydrogen bromide (Br) 87.2; formed C-Br in N#Cc1ccc(Br)cc1 81.7, C-H in N#CC(N)CB(O)O 81.6; ΔH 172.0 - 163.3 = 8.7 kcal/mol